# Calculated bonds broken and formed (gas phase, 298.15 K, bond dissociation enthalpies in kJ/mol, ±2 kJ/mol)

C#Cc1cc(SC)cc(C(C)C)c1 + O -> C#Cc1cc(O)cc(SC)c1 + CCC; broken C-C in C#Cc1cc(SC)cc(C(C)C)c1 424.0, O-H in O 496.4; formed C-O in C#Cc1cc(O)cc(SC)c1 466.9, C-H in CCC 411.8; ΔH 920.4 - 878.7 = 41.7 kJ/mol